Binding of pairs of molecules (computed, isolated molecules, best geometry found, against the relaxed molecules far apart, ±0.4 kJ/mol):

| pair | energy gained on contact (kJ/mol) |
| --- | --- |
| C=CC=O (acrolein) with CC(C)(C)C (neopentane) | 9 |